Bond dissociation enthalpies, calculated (gas phase, 298.15 K, ±0.02 eV)

**C#CCC(=O)N(C)CS(C)(=O)=O**

bond	radicals formed	bond dissociation enthalpy (eV)
C-S	C#CCC(=O)N([CH2])C + C[S](=O)=O	2.875
C-S	C#CCC(=O)N(C)C[S](=O)=O + methyl radical, [CH3]	3.096
C-C	C#C[CH2] + CN([C]=O)CS(C)(=O)=O	3.247
C-H	C#C[CH]C(=O)N(C)CS(C)(=O)=O + hydrogen atom, [H]	3.792
C-N	C#CCC(=O)[N]CS(C)(=O)=O + methyl radical, [CH3]	4.031
C-N	C#CC[C]=O + C[N]CS(C)(=O)=O	4.037
C-N	C#CCC(=O)[N]C + [CH2]S(C)(=O)=O	4.066
C-H	C#CCC(=O)N([CH2])CS(C)(=O)=O + hydrogen atom, [H]	4.111
C-H	C#CCC(=O)N(C)[CH]S(C)(=O)=O + hydrogen atom, [H]	4.279
C-H	C#CCC(=O)N(C)CS([CH2])(=O)=O + hydrogen atom, [H]	4.524
C-C	[C]#C + [CH2]C(=O)N(C)CS(C)(=O)=O	5.208
C-H	[C]#CCC(=O)N(C)CS(C)(=O)=O + hydrogen atom, [H]	5.809

**C#CCC(=O)N(C)C[N+](=O)[O-]**

bond	radicals formed	bond dissociation enthalpy (eV)
C-N	C#CCC(=O)N([CH2])C + O=[N+][O-]	2.417
C-C	C#C[CH2] + CN([C]=O)C[N+](=O)[O-]	3.252
C-H	C#C[CH]C(=O)N(C)C[N+](=O)[O-] + hydrogen atom, [H]	3.802
C-N	C#CCC(=O)[N]C + [CH2][N+](=O)[O-]	3.962
C-N	C#CCC(=O)[N]C[N+](=O)[O-] + methyl radical, [CH3]	4.039
C-H	C#CCC(=O)N(C)[CH][N+](=O)[O-] + hydrogen atom, [H]	4.070
C-N	C#CC[C]=O + C[N]C[N+](=O)[O-]	4.127
C-H	C#CCC(=O)N([CH2])C[N+](=O)[O-] + hydrogen atom, [H]	4.172
C-C	[C]#C + [CH2]C(=O)N(C)C[N+](=O)[O-]	5.203
C-H	[C]#CCC(=O)N(C)C[N+](=O)[O-] + hydrogen atom, [H]	5.805